Bond lengths and angles (computed, isolated molecules, atoms numbered as in the SMILES, hydrogens last)

C#C/C=C\C[SiH3]:

bond,length (Å)
C1#C2,1.209
C2-C3,1.425
C3=C4,1.343
C4-C5,1.489
C5-Si6,1.881
C1-H7,1.061
C3-H8,1.081
C4-H9,1.083
C5-H10,1.091
C5-H11,1.091
Si6-H12,1.474
Si6-H13,1.477
Si6-H14,1.477

angle,value (degrees)
C1-C2-C3,179.7
C2-C3-C4,123.1
C3-C4-C5,125.0
C4-C5-Si6,110.6

C#CC/C=C/C[SiH3]:

bond,length (Å)
C1#C2,1.205
C2-C3,1.460
C3-C4,1.506
C4=C5,1.332
C5-C6,1.496
C6-Si7,1.878
C1-H8,1.061
C3-H9,1.093
C3-H10,1.093
C4-H11,1.085
C5-H12,1.085
C6-H13,1.092
C6-H14,1.093
Si7-H15,1.478
Si7-H16,1.477
Si7-H17,1.476

angle,value (degrees)
C1-C2-C3,179.5
C2-C3-C4,114.4
C3-C4-C5,125.4
C4-C5-C6,124.5
C5-C6-Si7,111.2

C=CC/C=C/C[SiH3]:

bond,length (Å)
C1=C2,1.332
C2-C3,1.501
C3-C4,1.501
C4=C5,1.334
C5-C6,1.496
C6-Si7,1.877
C1-H8,1.080
C1-H9,1.082
C2-H10,1.085
C3-H11,1.093
C3-H12,1.093
C4-H13,1.086
C5-H14,1.087
C6-H15,1.092
C6-H16,1.093
Si7-H17,1.476
Si7-H18,1.477
Si7-H19,1.477

angle,value (degrees)
C1-C2-C3,124.3
C2-C3-C4,111.8
C3-C4-C5,124.3
C4-C5-C6,125.0
C5-C6-Si7,111.2

CN(C)/C=C/C[SiH3]:

bond,length (Å)
C1-N2,1.444
N2-C3,1.450
N2-C4,1.390
C4=C5,1.342
C5-C6,1.501
C6-Si7,1.875
C1-H8,1.088
C1-H9,1.088
C1-H10,1.099
C3-H11,1.089
C3-H12,1.088
C3-H13,1.098
C4-H14,1.085
C5-H15,1.083
C6-H16,1.093
C6-H17,1.092
Si7-H18,1.477
Si7-H19,1.478
Si7-H20,1.479

angle,value (degrees)
C1-N2-C3,113.4
C1-N2-C4,115.9
C3-N2-C4,114.3
N2-C4-C5,127.2
C4-C5-C6,123.0
C5-C6-Si7,110.9